# Bond dissociation enthalpies of C=C(C)C=CC=CCCl (calculated, isolated molecules, 298.15 K, ±0.02 eV)

bond	radicals formed	bond dissociation enthalpy (eV)
C-C	[CH]=CC(=C)C + [CH]=CCCl	5.134
C-C	C=[C]C + [CH]=CC=CCCl	5.004
C-H	[CH]=C(C)C=CC=CCCl + hydrogen atom ([H])	4.889
C-H	C=C(C)C=CC=[C]CCl + hydrogen atom ([H])	4.744
C-H	C=C(C)[C]=CC=CCCl + hydrogen atom ([H])	4.555
C-H	C=C(C)C=[C]C=CCCl + hydrogen atom ([H])	4.426
C-C	[CH]=CC=CC(=C)C + [CH2]Cl	4.353
C-H	C=C(C)C=C[C]=CCCl + hydrogen atom ([H])	4.260
C-H	[CH2]C(=C)C=CC=CCCl + hydrogen atom ([H])	3.945
C-C	C=[C]C=CC=CCCl + methyl radical ([CH3])	3.780
C-H	C=C(C)C=CC=C[CH]Cl + hydrogen atom ([H])	3.343
C-Cl	[CH2]C=CC=CC(=C)C + chlorine atom ([Cl])	2.690